Computed reaction enthalpies from bond strengths (isolated molecules, 298.15 K, bond dissociation enthalpies in kcal/mol, machine-learned potential, ±0.5 kcal/mol):

COc1ccc([N+](=O)[O-])o1 + C -> CC + O=[N+]([O-])c1ccc(O)o1
Broken: C-O in COc1ccc([N+](=O)[O-])o1 48.5, C-H in C 104.7
Formed: C-C in CC 90.0, O-H in O=[N+]([O-])c1ccc(O)o1 70.6
ΔH = 153.2 - 160.6 = -7.4 kcal/mol